## Computed enthalpies of homolysis of CS(=O)(=O)N1CCN(C(F)(F)F)CC1 (gas phase, 298.15 K, ±0.6 kcal/mol)

bond: radicals formed, enthalpy of homolysis (kcal/mol)
C-F: CS(=O)(=O)N1CCN([C](F)F)CC1 + fluorine atom ([F]), 125.2
C-H: [CH2]S(=O)(=O)N1CCN(C(F)(F)F)CC1 + hydrogen atom ([H]), 103.6
C-N: CS(=O)(=O)N1CC[N]CC1 + F[C](F)F, 97.3
C-H: CS(=O)(=O)N1C[CH]N(C(F)(F)F)CC1 + hydrogen atom ([H]), 96.9
C-H: CS(=O)(=O)N1[CH]CN(C(F)(F)F)CC1 + hydrogen atom ([H]), 95.8
C-S: methyl radical ([CH3]) + O=[S](=O)N1CCN(C(F)(F)F)CC1, 74.3
N-S: C[S](=O)=O + FC(F)(F)N1CC[N]CC1, 72.5